Reaction enthalpies from bond strengths, calculated (gas phase, 298.15 K, bond dissociation enthalpies in kcal/mol, ±0.6 kcal/mol)

COC1CCN(NC(C)=O)C(=O)C1 + CCl → CNC(C)=O + COC1CCN(Cl)C(=O)C1; broken N-N in COC1CCN(NC(C)=O)C(=O)C1 81.5, C-Cl in CCl 83.6; formed N-C in CNC(C)=O 94.3, N-Cl in COC1CCN(Cl)C(=O)C1 62.9; ΔH 165.1 - 157.2 = 7.9 kcal/mol

C1CCSCOC1 + ClCl → ClC1CCCOCS1 + Cl; broken C-H in C1CCSCOC1 91.9, Cl-Cl in ClCl 57.8; formed C-Cl in ClC1CCCOCS1 75.9, H-Cl in Cl 103.0; ΔH 149.7 - 178.9 = -29.2 kcal/mol

C#Cc1cccc(C=CB(O)O)c1 + CCl → C#Cc1cccc(C)c1 + OB(O)C=CCl; broken C-C in C#Cc1cccc(C=CB(O)O)c1 114.9, C-Cl in CCl 83.6; formed C-C in C#Cc1cccc(C)c1 103.5, C-Cl in OB(O)C=CCl 94.6; ΔH 198.5 - 198.1 = 0.4 kcal/mol